Conformers (computed, isolated molecules, atoms numbered as in the SMILES, hydrogens last, ±0.4 kJ/mol)

CN(C)[C@@H](Sc1nc(Cl)no1)[C@@](C)(O)S(C)(=O)=O:

conformer: shape | relative energy (kJ/mol)
1: C1-N2-C4-S5 -52°; N2-C4-S5-C6 -106°; C4-S5-C6-N7 -5°; N2-C4-C12-C13 168°; C4-C12-O14-H29 -173° | 0.00
2: C1-N2-C4-S5 -58°; N2-C4-S5-C6 82°; C4-S5-C6-N7 22°; N2-C4-C12-C13 -179°; C4-C12-O14-H29 -70°; hydrogen bond O14-H···N7 1.85 Å | 1.75
3: C1-N2-C4-S5 -51°; N2-C4-S5-C6 -101°; C4-S5-C6-N7 172°; N2-C4-C12-C13 167°; C4-C12-O14-H29 -172° | 7.12
4: C1-N2-C4-S5 71°; N2-C4-S5-C6 -108°; C4-S5-C6-N7 8°; N2-C4-C12-C13 -100°; C4-C12-O14-H29 -2°; hydrogen bond O14-H···N2 1.95 Å | 10.28
5: C1-N2-C4-S5 66°; N2-C4-S5-C6 -113°; C4-S5-C6-N7 0°; N2-C4-C12-C13 -93°; C4-C12-O14-H29 171° | 16.88

C[S@@](=O)Cc1ccco1:

1: C1-S2-C4-C5 -53°; S2-C4-C5-C6 -67° | 0.00
2: C1-S2-C4-C5 68°; S2-C4-C5-C6 82° | 1.19
3: C1-S2-C4-C5 180°; S2-C4-C5-C6 82° | 5.00
4: C1-S2-C4-C5 -61°; S2-C4-C5-C6 95° | 7.70

17
C[S@@](=O)Cc1ccco1 conformer 1, 0.00 kJ/mol
C -0.5693 -1.9505 -0.8716
S -0.4858 -2.0493 0.9178
O 0.9490 -2.1520 1.2690
C -0.9825 -0.3187 1.2646
C -0.1684 0.6676 0.5327
C 1.1374 1.0304 0.6104
C 1.3622 1.9484 -0.4648
C 0.1788 2.0675 -1.1132
O -0.7705 1.2892 -0.5257
H 0.1263 -1.1871 -1.2150
H -1.5891 -1.7219 -1.1774
H -0.2726 -2.9267 -1.2458
H -2.0399 -0.2216 1.0210
H -0.8536 -0.2342 2.3422
H 1.8457 0.6629 1.3308
H 2.2786 2.4508 -0.7170
H -0.1463 2.6452 -1.9581

17
C[S@@](=O)Cc1ccco1 conformer 2, 1.19 kJ/mol
C -0.5184 0.2247 2.2595
S 0.0500 1.6818 1.3795
O 0.9440 2.4108 2.3074
C 1.1469 0.8115 0.2038
C 0.4054 -0.0239 -0.7611
C -0.2286 0.2545 -1.9296
C -0.8191 -0.9714 -2.3726
C -0.5020 -1.8981 -1.4378
O 0.2419 -1.3416 -0.4434
H 0.3445 -0.2572 2.7156
H -1.0305 -0.4497 1.5765
H -1.2011 0.5776 3.0279
H 1.6743 1.6180 -0.3019
H 1.8578 0.2345 0.7943
H -0.2635 1.2139 -2.4147
H -1.3939 -1.1378 -3.2655
H -0.7075 -2.9474 -1.3378

17
C[S@@](=O)Cc1ccco1 conformer 3, 5.00 kJ/mol
C -1.2645 -2.8825 -0.0937
S 0.0156 -1.7435 0.4474
O 1.2138 -2.0413 -0.3689
C -0.7514 -0.2639 -0.3008
C 0.0749 0.9294 -0.0359
C 1.1808 1.4407 -0.6330
C 1.5670 2.5770 0.1468
C 0.6687 2.6618 1.1568
O -0.2505 1.6631 1.0675
H -1.3250 -2.8456 -1.1802
H -2.2150 -2.6175 0.3664
H -0.9586 -3.8746 0.2274
H -1.7500 -0.1488 0.1202
H -0.8098 -0.4745 -1.3685
H 1.6636 1.0404 -1.5065
H 2.3983 3.2371 -0.0224
H 0.5419 3.3428 1.9775

17
C[S@@](=O)Cc1ccco1 conformer 4, 7.70 kJ/mol
C 0.3891 1.7737 -1.5099
S 1.7655 1.4241 -0.4143
O 1.4318 2.0393 0.8877
C 1.4845 -0.3854 -0.2627
C 0.1843 -0.7550 0.3245
C -1.0233 -1.0793 -0.2119
C -1.9056 -1.3055 0.8913
C -1.1644 -1.0996 2.0069
O 0.1099 -0.7650 1.6822
H -0.5362 1.4652 -1.0273
H 0.5341 1.2594 -2.4591
H 0.3958 2.8498 -1.6637
H 1.6043 -0.8002 -1.2632
H 2.3042 -0.7288 0.3662
H -1.2494 -1.1582 -1.2610
H -2.9430 -1.5849 0.8571
H -1.3818 -1.1498 3.0572

CCN(C)C(=O)C[N+](=O)[O-]:

1: C1-C2-N3-C4 81°; C2-N3-C5-O6 -9°; N3-C5-C7-N8 -65°; C5-C7-N8-O9 -28° | 0.00
2: C1-C2-N3-C4 84°; C2-N3-C5-O6 178°; N3-C5-C7-N8 -73°; C5-C7-N8-O9 160° | 5.10
3: C1-C2-N3-C4 81°; C2-N3-C5-O6 -6°; N3-C5-C7-N8 -178°; C5-C7-N8-O9 -92° | 5.25
4: C1-C2-N3-C4 78°; C2-N3-C5-O6 170°; N3-C5-C7-N8 178°; C5-C7-N8-O9 91° | 5.44
5: C1-C2-N3-C4 92°; C2-N3-C5-O6 1°; N3-C5-C7-N8 79°; C5-C7-N8-O9 96° | 6.37

C=CC(=C)/C=C\c1ccc(F)cc1:

1: C1-C2-C3-C4 174°; C2-C3-C5-C6 124°; C5-C6-C7-C8 146° | 0.00
2: C1-C2-C3-C4 -175°; C2-C3-C5-C6 63°; C5-C6-C7-C8 25° | 2.28
3: C1-C2-C3-C4 35°; C2-C3-C5-C6 25°; C5-C6-C7-C8 43° | 6.94
4: C1-C2-C3-C4 -37°; C2-C3-C5-C6 -131°; C5-C6-C7-C8 -144° | 12.69